# Computed bond lengths and angles (isolated molecules, atoms numbered as in the SMILES, hydrogens last)

## CO[C@]1([C@H](N)Cl)CO[C@@H](NC(C)(C)C)O1

bond: length (Å)
- C1-O2: 1.419
- O2-C3: 1.390
- C3-C4: 1.526
- C4-N5: 1.403
- C4-Cl6: 1.857
- C3-C7: 1.540
- C7-O8: 1.424
- O8-C9: 1.398
- C9-N10: 1.443
- N10-C11: 1.477
- C11-C12: 1.523
- C11-C13: 1.531
- C11-C14: 1.524
- C9-O15: 1.407
- O15-C3: 1.418
- C1-H16: 1.091
- C1-H17: 1.089
- C1-H18: 1.085
- C4-H19: 1.085
- N5-H20: 1.010
- N5-H21: 1.008
- C7-H22: 1.085
- C7-H23: 1.088
- C9-H24: 1.091
- N10-H25: 1.014
- C12-H26: 1.090
- C12-H27: 1.092
- C12-H28: 1.089
- C13-H29: 1.090
- C13-H30: 1.090
- C13-H31: 1.091
- C14-H32: 1.089
- C14-H33: 1.090
- C14-H34: 1.088

angle: value (degrees)
- C1-O2-C3: 115.1
- O2-C3-C4: 106.3
- O2-C3-C7: 115.3
- O2-C3-O15: 109.6
- C4-C3-C7: 113.0
- C4-C3-O15: 109.0
- C7-C3-O15: 103.5
- C3-C4-N5: 111.6
- C3-C4-Cl6: 107.2
- N5-C4-Cl6: 113.7
- C3-C7-O8: 104.1
- C7-O8-C9: 104.4
- O8-C9-N10: 108.7
- O8-C9-O15: 106.2

## CO[C@]1([C@@H](N)Cl)CO[C@H](NC(C)(C)C)O1

bond: length (Å)
- C1-O2: 1.417
- O2-C3: 1.397
- C3-C4: 1.524
- C4-N5: 1.417
- C4-Cl6: 1.822
- C3-C7: 1.539
- C7-O8: 1.414
- O8-C9: 1.400
- C9-N10: 1.401
- N10-C11: 1.473
- C11-C12: 1.525
- C11-C13: 1.531
- C11-C14: 1.524
- C9-O15: 1.450
- O15-C3: 1.399
- C1-H16: 1.085
- C1-H17: 1.090
- C1-H18: 1.092
- C4-H19: 1.086
- N5-H20: 1.009
- N5-H21: 1.011
- C7-H22: 1.085
- C7-H23: 1.093
- C9-H24: 1.093
- N10-H25: 1.013
- C12-H26: 1.090
- C12-H27: 1.089
- C12-H28: 1.091
- C13-H29: 1.092
- C13-H30: 1.088
- C13-H31: 1.091
- C14-H32: 1.090
- C14-H33: 1.090
- C14-H34: 1.089

angle: value (degrees)
- C1-O2-C3: 115.3
- O2-C3-C4: 105.7
- O2-C3-C7: 113.9
- O2-C3-O15: 111.8
- C4-C3-C7: 111.1
- C4-C3-O15: 111.3
- C7-C3-O15: 103.1
- C3-C4-N5: 109.4
- C3-C4-Cl6: 109.6
- N5-C4-Cl6: 114.2
- C3-C7-O8: 103.9
- C7-O8-C9: 105.6
- O8-C9-N10: 108.6
- O8-C9-O15: 104.9